Conformers (calculated, gas phase, atoms numbered as in the SMILES, hydrogens last, from a machine-learned potential, ±0.1 kcal/mol)

O=[N+]([O-])/N=C\C=C/[SiH3]

conformer	shape	ΔE (kcal/mol)
1	O1-N2-N4-C5 92°; N4-C5-C6-C7 180°	0.00
2	O1-N2-N4-C5 -88°; N4-C5-C6-C7 -73°	3.22

O=[N+]([O-])/N=C/C=C/c1ccc([N+](=O)[O-])cc1

conformer	shape	ΔE (kcal/mol)
1	O1-N2-N4-C5 23°; N4-C5-C6-C7 180°; C6-C7-C8-C9 -3°; C10-C11-N12-O13 -1°	0.00
2	O1-N2-N4-C5 153°; N4-C5-C6-C7 3°; C6-C7-C8-C9 -3°; C10-C11-N12-O13 -178°	2.55

O=[N+]([O-])/N=C/C=C\c1ccc([N+](=O)[O-])cc1

conformer	shape	ΔE (kcal/mol)
1	O1-N2-N4-C5 -146°; N4-C5-C6-C7 173°; C6-C7-C8-C9 -40°; C10-C11-N12-O13 -179°	0.00
2	O1-N2-N4-C5 -48°; N4-C5-C6-C7 -36°; C6-C7-C8-C9 -41°; C10-C11-N12-O13 -1°	4.55
3	O1-N2-N4-C5 -139°; N4-C5-C6-C7 -22°; C6-C7-C8-C9 -40°; C10-C11-N12-O13 180°	4.59

O=[N+]([O-])/N=C\C=C/c1ccc([N+](=O)[O-])cc1

conformer	shape	ΔE (kcal/mol)
1	O1-N2-N4-C5 -96°; N4-C5-C6-C7 -170°; C6-C7-C8-C9 42°; C10-C11-N12-O13 179°	0.00
2	O1-N2-N4-C5 -80°; N4-C5-C6-C7 -68°; C6-C7-C8-C9 145°; C10-C11-N12-O13 178°	3.98